**Proton affinities of OCCCCCC1CC1, calculated (isolated molecules, 298.15 K, ±0.5 kcal/mol)**

{"ion_formed": "[OH2+]CCCCCC1CC1", "atom": "O", "proton_affinity_kcal_per_mol": 197.8}